**Conformers of COC(=O)[C@@H]1CC[C@](F)(C(F)(F)F)CSC1 (computed, isolated molecules, atoms numbered as in the SMILES, hydrogens last, from a machine-learned potential, ±0.1 kcal/mol)**

| conformer | shape | energy above the lowest (kcal/mol) |
| --- | --- | --- |
| 1 | C1-O2-C3-O4 1°; O2-C3-C5-C6 165°; C7-C8-C10-F11 172° | 0.00 |
| 2 | C1-O2-C3-O4 -1°; O2-C3-C5-C6 -91°; C7-C8-C10-F11 178° | 0.05 |
| 3 | C1-O2-C3-O4 -1°; O2-C3-C5-C6 -89°; C7-C8-C10-F11 -61° | 0.39 |
| 4 | C1-O2-C3-O4 0°; O2-C3-C5-C6 57°; C7-C8-C10-F11 -62° | 1.04 |
| 5 | C1-O2-C3-O4 0°; O2-C3-C5-C6 51°; C7-C8-C10-F11 59° | 1.52 |